**Conformers (computed, gas phase, atoms numbered as in the SMILES, hydrogens last, ±0.004 eV)**

N#C[C@](O)(CC(F)(F)F)Oc1ccccc1

| conformer | shape | energy above the lowest (eV) |
| --- | --- | --- |
| 1 | C2-C3-O4-H17 51°; C2-C3-C5-C6 -69°; C3-C5-C6-F7 168°; C2-C3-O10-C11 -61°; C3-O10-C11-C12 94° | 0.000 |
| 2 | C2-C3-O4-H17 51°; C2-C3-C5-C6 69°; C3-C5-C6-F7 -170°; C2-C3-O10-C11 -63°; C3-O10-C11-C12 -87° | 0.010 |
| 3 | C2-C3-O4-H17 -171°; C2-C3-C5-C6 -174°; C3-C5-C6-F7 -45°; C2-C3-O10-C11 -60°; C3-O10-C11-C12 -91° | 0.029 |
| 4 | C2-C3-O4-H17 -169°; C2-C3-C5-C6 78°; C3-C5-C6-F7 -50°; C2-C3-O10-C11 -51°; C3-O10-C11-C12 -19° | 0.056 |

N#C[C@](O)(CC(F)(F)F)c1cccs1

| conformer | shape | energy above the lowest (eV) |
| --- | --- | --- |
| 1 | C2-C3-O4-H15 67°; C2-C3-C5-C6 -69°; C3-C5-C6-F7 171°; C2-C3-C10-C11 14° | 0.000 |
| 2 | C2-C3-O4-H15 -69°; C2-C3-C5-C6 56°; C3-C5-C6-F7 167°; C2-C3-C10-C11 24° | 0.027 |
| 3 | C2-C3-O4-H15 68°; C2-C3-C5-C6 -69°; C3-C5-C6-F7 171°; C2-C3-C10-C11 -165° | 0.062 |
| 4 | C2-C3-O4-H15 -65°; C2-C3-C5-C6 55°; C3-C5-C6-F7 48°; C2-C3-C10-C11 -122° | 0.069 |
| 5 | C2-C3-O4-H15 70°; C2-C3-C5-C6 -169°; C3-C5-C6-F7 -49°; C2-C3-C10-C11 -147° | 0.078 |